# Deprotonation enthalpies, calculated (isolated molecules, 298.15 K, ±0.4 kcal/mol)

## C=CCSC=CN

{"ion_formed": "C=CCSC=C[NH-]", "atom": "N", "deprotonation_enthalpy_kcal_per_mol": 362.1}

## C=CCSC=CO

{"ion_formed": "C=CCSC=C[O-]", "atom": "O", "deprotonation_enthalpy_kcal_per_mol": 346.6}

## C=CCSC=CS

{"ion_formed": "C=CCSC=C[S-]", "atom": "S", "deprotonation_enthalpy_kcal_per_mol": 337.8}

## C=CCSC=CS(C)=O

{"ion_formed": "C=CCSC=CS([CH2-])=O", "atom": "C", "deprotonation_enthalpy_kcal_per_mol": 370.3}

## C=CSC(C#N)C=C

{"ion_formed": "C=CS[C-](C#N)C=C", "atom": "C", "deprotonation_enthalpy_kcal_per_mol": 341.2}

## C=CSC(C=C)C(=O)O

{"ion_formed": "C=CSC(C=C)C(=O)[O-]", "atom": "O", "deprotonation_enthalpy_kcal_per_mol": 334.2}
{"ion_formed": "C=CS[C-](C=C)C(=O)O", "atom": "C", "deprotonation_enthalpy_kcal_per_mol": 340.5}